Calculated deprotonation enthalpies (gas phase, 298.15 K, ±0.02 eV)

COC(=O)C1CCN(Cl)C1:

ion formed: atom; deprotonation enthalpy (eV)
- COC(=O)[C-]1CCN(Cl)C1: C; 15.711

COC(=O)C1CCN(N)C1:

- COC(=O)[C-]1CCN(N)C1: C; 15.919
- COC(=O)C1CCN([NH-])C1: N; 16.773